Calculated reaction enthalpies from bond strengths (isolated molecules, 298.15 K, bond dissociation enthalpies in kcal/mol, ±0.6 kcal/mol):

COC(=O)c1ccc(Br)s1 + OO → COO + O=C(O)c1ccc(Br)s1; broken O-C in COC(=O)c1ccc(Br)s1 99.4, O-O in OO 50.1; formed O-O in COO 44.1, C-O in O=C(O)c1ccc(Br)s1 108.0; ΔH 149.5 - 152.1 = -2.6 kcal/mol

COC(=O)c1ccc(C(=O)O)s1 + O → COC(=O)O + O=C(O)c1cccs1; broken C-C in COC(=O)c1ccc(C(=O)O)s1 111.4, O-H in O 118.6; formed C-O in COC(=O)O 111.9, C-H in O=C(O)c1cccs1 117.5; ΔH 230.0 - 229.4 = 0.6 kcal/mol